# Isomers of C14H15NO2 (computed, isolated molecules, 298.15 K, machine-learned potential, ±0.7 kcal/mol)

| isomer | enthalpy above the lowest of these (kcal/mol) |
| --- | --- |
| C=C/C=C(/C(=O)CC(C)=O)c1ccc(N)cc1 | 34.5 |
| COc1ccc(-c2ccc(CC(C)=O)[nH]2)cc1 | 24.4 |
| CC(C)(C)C(=O)CC(=O)c1ccc(C#N)cc1 | 18.9 |
| CC(C)C(=O)CCC(=O)c1ccc(C#N)cc1 | 17.0 |
| C=C(C)[C@@H]1C(=O)NC(=O)[C@H]1Cc1ccccc1 | 0.0 |